Torsional profiles, computed (isolated molecules, the rest relaxed at each angle, atoms numbered as in the SMILES, hydrogens last, ±0.4 kJ/mol)

**O=CC=S**

O1-C2-C3-S4 angle (degrees)  relative energy (kJ/mol)
0                            19.0
60                           23.1
120                          13.7
180                          0.0
240                          13.7
300                          23.1

**COc1ccc(N2C=CCC2)cc1**

C1-O2-C3-C4 angle (degrees)  relative energy (kJ/mol)
0                            0.7
60                           8.6
120                          8.8
180                          0.0
240                          8.8
300                          8.6

**C[C@@H](C#N)c1ccc(Cl)cc1**

C1-C2-C5-C6 angle (degrees)  relative energy (kJ/mol)
0                            5.7
60                           1.5
120                          2.5
180                          5.7
240                          1.5
300                          2.4

**CC(=O)c1cc(Br)n[nH]1**

C1-C2-C4-C5 angle (degrees)  relative energy (kJ/mol)
0                            0.0
60                           23.5
120                          32.1
180                          14.3
240                          32.1
300                          23.5